Bond strengths (calculated, isolated molecules, 298.15 K, ±0.03 eV)

**CC(=O)Nc1cc(C2CC2)c(F)o1**

| bond | radicals formed | bond dissociation enthalpy (eV) |
| --- | --- | --- |
| C-N | C[C]=O (acetyl radical) + [NH]c1cc(C2CC2)c(F)o1 | 2.968 |
| N-H | CC(=O)[N]c1cc(C2CC2)c(F)o1 + [H] (hydrogen atom) | 3.608 |
| C-C | [CH3] (methyl radical) + O=[C]Nc1cc(C2CC2)c(F)o1 | 3.883 |
| C-H | [CH2]C(=O)Nc1cc(C2CC2)c(F)o1 + [H] (hydrogen atom) | 4.230 |
| C-H | CC(=O)Nc1cc([C]2CC2)c(F)o1 + [H] (hydrogen atom) | 4.283 |
| C-H | CC(=O)Nc1cc(C2[CH]C2)c(F)o1 + [H] (hydrogen atom) | 4.734 |
| C-N | CC([NH])=O + Fc1o[c]cc1C1CC1 | 5.079 |
| C-H | CC(=O)Nc1[c]c(C2CC2)c(F)o1 + [H] (hydrogen atom) | 5.227 |
| C-C | CC(=O)Nc1c[c]c(F)o1 + [CH]1CC1 | 5.242 |
| C-F | CC(=O)Nc1cc(C2CC2)[c]o1 + [F] (fluorine atom) | 5.629 |

**CC(=O)Nc1cc(C2CC2)oc1C(N)=O**

| bond | radicals formed | bond dissociation enthalpy (eV) |
| --- | --- | --- |
| C-N | C[C]=O (acetyl radical) + [NH]c1cc(C2CC2)oc1C(N)=O | 3.735 |
| C-C | [CH3] (methyl radical) + NC(=O)c1oc(C2CC2)cc1N[C]=O | 3.892 |
| C-H | CC(=O)Nc1cc([C]2CC2)oc1C(N)=O + [H] (hydrogen atom) | 4.122 |
| C-H | [CH2]C(=O)Nc1cc(C2CC2)oc1C(N)=O + [H] (hydrogen atom) | 4.242 |
| C-N | CC(=O)Nc1cc(C2CC2)oc1[C]=O + [NH2] (amino radical) | 4.393 |
| N-H | CC(=O)[N]c1cc(C2CC2)oc1C(N)=O + [H] (hydrogen atom) | 4.481 |
| C-H | CC(=O)Nc1cc(C2[CH]C2)oc1C(N)=O + [H] (hydrogen atom) | 4.721 |
| N-H | CC(=O)Nc1cc(C2CC2)oc1C([NH])=O + [H] (hydrogen atom) | 4.872 |
| C-C | CC(=O)Nc1[c]oc(C2CC2)c1 + N[C]=O | 5.155 |
| C-H | CC(=O)Nc1[c]c(C2CC2)oc1C(N)=O + [H] (hydrogen atom) | 5.255 |
| C-C | CC(=O)Nc1c[c]oc1C(N)=O + [CH]1CC1 | 5.316 |
| C-N | CC([NH])=O + NC(=O)c1[c]cc(C2CC2)o1 | 5.348 |

**CC(=O)Nc1cc(CN)c(C(F)(F)F)o1**

| bond | radicals formed | bond dissociation enthalpy (eV) |
| --- | --- | --- |
| C-N | C[C]=O (acetyl radical) + [NH]c1cc(CN)c(C(F)(F)F)o1 | 3.169 |
| C-N | [CH2]c1cc(NC(C)=O)oc1C(F)(F)F + [NH2] (amino radical) | 3.198 |
| C-H | CC(=O)Nc1cc([CH]N)c(C(F)(F)F)o1 + [H] (hydrogen atom) | 3.496 |
| N-H | CC(=O)[N]c1cc(CN)c(C(F)(F)F)o1 + [H] (hydrogen atom) | 3.820 |
| C-C | [CH3] (methyl radical) + NCc1cc(N[C]=O)oc1C(F)(F)F | 3.912 |
| C-H | [CH2]C(=O)Nc1cc(CN)c(C(F)(F)F)o1 + [H] (hydrogen atom) | 4.238 |
| N-H | CC(=O)Nc1cc(C[NH])c(C(F)(F)F)o1 + [H] (hydrogen atom) | 4.357 |
| C-C | CC(=O)Nc1c[c]c(C(F)(F)F)o1 + [CH2]N | 4.472 |
| C-C | CC(=O)Nc1cc(CN)[c]o1 + F[C](F)F | 5.051 |
| C-N | CC([NH])=O + NCc1c[c]oc1C(F)(F)F | 5.132 |
| C-F | CC(=O)Nc1cc(CN)c([C](F)F)o1 + [F] (fluorine atom) | 5.144 |
| C-H | CC(=O)Nc1[c]c(CN)c(C(F)(F)F)o1 + [H] (hydrogen atom) | 5.279 |

**CC(=O)Nc1cc(CN)c(C(N)=O)o1**

| bond | radicals formed | bond dissociation enthalpy (eV) |
| --- | --- | --- |
| C-N | C[C]=O (acetyl radical) + [NH]c1cc(CN)c(C(N)=O)o1 | 3.074 |
| C-N | [CH2]c1cc(NC(C)=O)oc1C(N)=O + [NH2] (amino radical) | 3.212 |
| C-H | CC(=O)Nc1cc([CH]N)c(C(N)=O)o1 + [H] (hydrogen atom) | 3.349 |
| N-H | CC(=O)[N]c1cc(CN)c(C(N)=O)o1 + [H] (hydrogen atom) | 3.691 |
| C-C | [CH3] (methyl radical) + NCc1cc(N[C]=O)oc1C(N)=O | 3.901 |
| C-H | [CH2]C(=O)Nc1cc(CN)c(C(N)=O)o1 + [H] (hydrogen atom) | 4.232 |
| C-N | CC(=O)Nc1cc(CN)c([C]=O)o1 + [NH2] (amino radical) | 4.335 |
| N-H | CC(=O)Nc1cc(C[NH])c(C(N)=O)o1 + [H] (hydrogen atom) | 4.398 |
| C-C | CC(=O)Nc1c[c]c(C(N)=O)o1 + [CH2]N | 4.582 |
| N-H | CC(=O)Nc1cc(CN)c(C([NH])=O)o1 + [H] (hydrogen atom) | 4.886 |
| C-C | CC(=O)Nc1cc(CN)[c]o1 + N[C]=O | 4.907 |
| C-N | CC([NH])=O + NCc1c[c]oc1C(N)=O | 5.098 |
| C-H | CC(=O)Nc1[c]c(CN)c(C(N)=O)o1 + [H] (hydrogen atom) | 5.265 |

**CC(=O)Nc1cc(CN)oc1C1CC1**

| bond | radicals formed | bond dissociation enthalpy (eV) |
| --- | --- | --- |
| C-N | [CH2]c1cc(NC(C)=O)c(C2CC2)o1 + [NH2] (amino radical) | 3.011 |
| C-H | CC(=O)Nc1cc([CH]N)oc1C1CC1 + [H] (hydrogen atom) | 3.472 |
| C-N | C[C]=O (acetyl radical) + [NH]c1cc(CN)oc1C1CC1 | 3.482 |
| N-H | CC(=O)[N]c1cc(CN)oc1C1CC1 + [H] (hydrogen atom) | 3.819 |
| C-C | [CH3] (methyl radical) + NCc1cc(N[C]=O)c(C2CC2)o1 | 3.838 |
| C-H | CC(=O)Nc1cc(CN)oc1[C]1CC1 + [H] (hydrogen atom) | 4.011 |
| C-H | [CH2]C(=O)Nc1cc(CN)oc1C1CC1 + [H] (hydrogen atom) | 4.242 |
| N-H | CC(=O)Nc1cc(C[NH])oc1C1CC1 + [H] (hydrogen atom) | 4.386 |
| C-C | CC(=O)Nc1c[c]oc1C1CC1 + [CH2]N | 4.538 |
| C-H | CC(=O)Nc1cc(CN)oc1C1[CH]C1 + [H] (hydrogen atom) | 4.753 |
| C-N | CC([NH])=O + NCc1c[c]c(C2CC2)o1 | 4.978 |
| C-H | CC(=O)Nc1[c]c(CN)oc1C1CC1 + [H] (hydrogen atom) | 5.225 |
| C-C | CC(=O)Nc1[c]oc(CN)c1 + [CH]1CC1 | 5.326 |

**CC(=O)Nc1cc(CO)oc1C=O**

| bond | radicals formed | bond dissociation enthalpy (eV) |
| --- | --- | --- |
| C-O | [CH2]c1cc(NC(C)=O)c(C=O)o1 + [OH] (hydroxyl radical) | 3.267 |
| C-H | CC(=O)Nc1cc([CH]O)oc1C=O + [H] (hydrogen atom) | 3.377 |
| C-N | C[C]=O (acetyl radical) + [NH]c1cc(CO)oc1C=O | 3.721 |
| C-C | [CH3] (methyl radical) + O=[C]Nc1cc(CO)oc1C=O | 3.924 |
| C-H | CC(=O)Nc1cc(CO)oc1[C]=O + [H] (hydrogen atom) | 4.024 |
| C-H | [CH2]C(=O)Nc1cc(CO)oc1C=O + [H] (hydrogen atom) | 4.250 |
| N-H | CC(=O)[N]c1cc(CO)oc1C=O + [H] (hydrogen atom) | 4.325 |
| O-H | CC(=O)Nc1cc(C[O])oc1C=O + [H] (hydrogen atom) | 4.623 |
| C-C | CC(=O)Nc1c[c]oc1C=O + [CH2]O | 4.665 |
| C-C | CC(=O)Nc1[c]oc(CO)c1 + [CH]=O (formyl radical) | 4.938 |
| C-H | CC(=O)Nc1[c]c(CO)oc1C=O + [H] (hydrogen atom) | 5.249 |
| C-N | CC([NH])=O + O=Cc1[c]cc(CO)o1 | 5.289 |